## Effects of one substituent, calculated (gas phase)

### Length of the C-C bond

substituent: molecule; length of the C-C bond (Å)
carbamoyl: NC(=O)COC(=O)c1cccc(C(N)=O)c1; 1.487
methoxy: COCOC(=O)c1cccc(C(N)=O)c1; 1.487
methylsulfonyl: CS(=O)(=O)COC(=O)c1cccc(C(N)=O)c1; 1.480
aminomethyl: NCCOC(=O)c1cccc(C(N)=O)c1; 1.488
hydroxymethyl: NC(=O)c1cccc(C(=O)OCCO)c1; 1.485
H: COC(=O)c1cccc(C(N)=O)c1; 1.487
methylthio: CSCOC(=O)c1cccc(C(N)=O)c1; 1.487
carboxy: NC(=O)c1cccc(C(=O)OCC(=O)O)c1; 1.482
acetyl: CC(=O)COC(=O)c1cccc(C(N)=O)c1; 1.483
cyano: N#CCOC(=O)c1cccc(C(N)=O)c1; 1.481
trifluoromethyl: NC(=O)c1cccc(C(=O)OCC(F)(F)F)c1; 1.482
acetoxy: CC(=O)OCOC(=O)c1cccc(C(N)=O)c1; 1.484
tert-butyl: CC(C)(C)COC(=O)c1cccc(C(N)=O)c1; 1.488
fluoro: NC(=O)c1cccc(C(=O)OCF)c1; 1.482
vinyl: C=CCOC(=O)c1cccc(C(N)=O)c1; 1.487
mercapto: NC(=O)c1cccc(C(=O)OCS)c1; 1.484
ethynyl: C#CCOC(=O)c1cccc(C(N)=O)c1; 1.485
formyl: NC(=O)c1cccc(C(=O)OCC=O)c1; 1.483
cyclopropyl: NC(=O)c1cccc(C(=O)OCC2CC2)c1; 1.488
bromo: NC(=O)c1cccc(C(=O)OCBr)c1; 1.481
methyl: CCOC(=O)c1cccc(C(N)=O)c1; 1.488
hydroxy: NC(=O)c1cccc(C(=O)OCO)c1; 1.483
chloro: NC(=O)c1cccc(C(=O)OCCl)c1; 1.482
nitro: NC(=O)c1cccc(C(=O)OC[N+](=O)[O-])c1; 1.478
methoxycarbonyl: COC(=O)COC(=O)c1cccc(C(N)=O)c1; 1.483
acetamido: CC(=O)NCOC(=O)c1cccc(C(N)=O)c1; 1.484
isopropyl: CC(C)COC(=O)c1cccc(C(N)=O)c1; 1.488
ethyl: CCCOC(=O)c1cccc(C(N)=O)c1; 1.488
amino: NCOC(=O)c1cccc(C(N)=O)c1; 1.487
dimethylamino: CN(C)COC(=O)c1cccc(C(N)=O)c1; 1.489

### Length of the C-Si bond

substituent: molecule; length of the C-Si bond (Å)
propynyl: CC#CC[SiH2]CCO; 1.888
silyl: OCC[SiH2]C[SiH3]; 1.868
phenyl: OCC[SiH2]Cc1ccccc1; 1.878
difluoromethyl: OCC[SiH2]CC(F)F; 1.882
acetamido: CC(=O)NC[SiH2]CCO; 1.878
H: C[SiH2]CCO; 1.862
methylthio: CSC[SiH2]CCO; 1.884
acetyl: CC(=O)C[SiH2]CCO; 1.896